Reaction enthalpies from bond strengths (computed, isolated molecules, 298.15 K, bond dissociation enthalpies in kcal/mol, ±0.5 kcal/mol)

CC(C)(C)CNC(=O)CC#N + hydrogen sulfide, S -> N#CCS + CC(C)(C)CNC=O; broken C-C in CC(C)(C)CNC(=O)CC#N 80.7, S-H in hydrogen sulfide, S 90.9; formed C-S in N#CCS 64.4, C-H in CC(C)(C)CNC=O 94.0; ΔH 171.6 - 158.4 = 13.2 kcal/mol